Conformers, calculated (gas phase, atoms numbered as in the SMILES, hydrogens last, from a machine-learned potential, ±0.1 kcal/mol):

C(=N/[C@@H]1C[C@@]23CCCO[C@@H]2CC[C@@H]3CN1)/C1CCCC1:

conformer	shape	energy above the lowest (kcal/mol)
1	C1-N2-C3-C4 -153°; N2-C1-C16-C17 126°; N2 on C3 axial; C6 on C5 axial; C10 on C5 equatorial; C12 on C13 equatorial; C4 on C5 axial; C13 on C5 equatorial; C11 on C10 axial	0.00
2	C1-N2-C3-C4 -81°; N2-C1-C16-C17 -126°	0.23
3	C1-N2-C3-C4 -164°; N2-C1-C16-C17 138°; N2 on C3 axial; C6 on C5 axial; C10 on C5 equatorial; C12 on C13 equatorial; C4 on C5 axial; C13 on C5 equatorial; C11 on C10 axial	2.07
4	C1-N2-C3-C4 -164°; N2-C1-C16-C17 -117°	3.62
5	C1-N2-C3-C4 -81°; N2-C1-C16-C17 -129°	3.62

C(=N/[C@@H]1C[C@@]23CCCO[C@H]2CC[C@H]3CN1)/C1CCCC1:

conformer	shape	energy above the lowest (kcal/mol)
1	C1-N2-C3-C4 -82°; N2-C1-C16-C17 117°; N2 on C3 axial; C6 on C5 axial; C10 on C5 equatorial; C12 on C13 axial; C4 on C5 axial; C13 on C5 equatorial; C11 on C10 equatorial	0.00
2	C1-N2-C3-C4 -168°; N2-C1-C16-C17 132°; N2 on C3 axial; C6 on C5 axial; C10 on C5 equatorial; C12 on C13 axial; C4 on C5 axial; C13 on C5 equatorial; C11 on C10 equatorial	2.78
3	C1-N2-C3-C4 -167°; N2-C1-C16-C17 132°; N2 on C3 axial; C6 on C5 axial; C10 on C5 equatorial; C12 on C13 axial; C4 on C5 axial; C13 on C5 equatorial; C11 on C10 equatorial	2.80
4	C1-N2-C3-C4 -115°; N2-C1-C16-C17 -70°; N2 on C3 axial; C6 on C5 axial; C10 on C5 equatorial; C12 on C13 axial; C4 on C5 axial; C13 on C5 equatorial; C11 on C10 equatorial	3.40

C(=N/[C@@H]1C[C@]23CCCO[C@@H]2CC[C@@H]3CN1)/C1CCCC1:

conformer	shape	energy above the lowest (kcal/mol)
1	C1-N2-C3-C4 -77°; N2-C1-C16-C17 -127°; N2 on C3 equatorial; C6 on C5 axial; C10 on C5 equatorial; C12 on C13 axial; C4 on C5 axial; C13 on C5 equatorial; C11 on C10 equatorial	0.00
2	C1-N2-C3-C4 -78°; N2-C1-C16-C17 -125°; N2 on C3 equatorial; C6 on C5 axial; C10 on C5 equatorial; C12 on C13 axial; C4 on C5 axial; C13 on C5 equatorial; C11 on C10 equatorial	0.09
3	C1-N2-C3-C4 73°; N2-C1-C16-C17 -129°; N2 on C3 equatorial; C6 on C5 axial; C10 on C5 equatorial; C12 on C13 axial; C4 on C5 axial; C13 on C5 equatorial; C11 on C10 equatorial	1.66
4	C1-N2-C3-C4 -149°; N2-C1-C16-C17 -143°; N2 on C3 equatorial; C6 on C5 axial; C10 on C5 equatorial; C12 on C13 axial; C4 on C5 axial; C13 on C5 equatorial; C11 on C10 equatorial	2.08

C(=N/[C@@H]1C[C@@H]2CCC[C@@H]2O1)/C1CCC1:

conformer	shape	energy above the lowest (kcal/mol)
1	C1-N2-C3-C4 171°; N2-C1-C11-C12 152°	0.00
2	C1-N2-C3-C4 128°; N2-C1-C11-C12 166°	0.23
3	C1-N2-C3-C4 -104°; N2-C1-C11-C12 173°	0.81
4	C1-N2-C3-C4 172°; N2-C1-C11-C12 157°	0.91
5	C1-N2-C3-C4 97°; N2-C1-C11-C12 92°	1.08

C(=N/[C@@H]1C[C@@H]2CCC[C@H]2O1)/C1CCC1:

conformer	shape	energy above the lowest (kcal/mol)
1	C1-N2-C3-C4 139°; N2-C1-C11-C12 -92°	0.00
2	C1-N2-C3-C4 -96°; N2-C1-C11-C12 -83°	0.47
3	C1-N2-C3-C4 165°; N2-C1-C11-C12 155°	0.54

C(=N/[C@@H]1C[C@H]2CCC[C@H]2O1)/C1CCC1:

conformer	shape	energy above the lowest (kcal/mol)
1	C1-N2-C3-C4 -96°; N2-C1-C11-C12 -87°	0.00
2	C1-N2-C3-C4 -117°; N2-C1-C11-C12 173°	0.05
3	C1-N2-C3-C4 -138°; N2-C1-C11-C12 -69°	0.09
4	C1-N2-C3-C4 -169°; N2-C1-C11-C12 -172°	0.38
5	C1-N2-C3-C4 165°; N2-C1-C11-C12 158°	0.98